Calculated enthalpies of homolysis (isolated molecules, 298.15 K, some bonds left out, ±2 kJ/mol):

C[Si](C)(CS(N)(=O)=O)c1oc(OCc2ccco2)nc1C(=O)O:

| bond | radicals formed | enthalpy of homolysis (kJ/mol) |
| --- | --- | --- |
| C-O | C[Si](C)(CS(N)(=O)=O)c1oc([O])nc1C(=O)O + [CH2]c1ccco1 | 171 |
| C-S | [CH2][Si](C)(C)c1oc(OCc2ccco2)nc1C(=O)O + N[S](=O)=O | 314 |
| N-S | C[Si](C)(C[S](=O)=O)c1oc(OCc2ccco2)nc1C(=O)O + [NH2] | 320 |
| C-H | C[Si](C)(CS(N)(=O)=O)c1oc(O[CH]c2ccco2)nc1C(=O)O + [H] | 364 |
| C-Si | [CH3] + C[Si](CS(N)(=O)=O)c1oc(OCc2ccco2)nc1C(=O)O | 393 |
| C-Si | C[Si](C)c1oc(OCc2ccco2)nc1C(=O)O + [CH2]S(N)(=O)=O | 397 |
| C-H | C[Si](C)([CH]S(N)(=O)=O)c1oc(OCc2ccco2)nc1C(=O)O + [H] | 417 |
| C-H | [CH2][Si](C)(CS(N)(=O)=O)c1oc(OCc2ccco2)nc1C(=O)O + [H] | 425 |
| N-H | C[Si](C)(CS([NH])(=O)=O)c1oc(OCc2ccco2)nc1C(=O)O + [H] | 441 |
| C-O | C[Si](C)(CS(N)(=O)=O)c1oc(OCc2ccco2)nc1[C]=O + [OH] | 463 |
| C-C | [CH2]Oc1nc(C(=O)O)c([Si](C)(C)CS(N)(=O)=O)o1 + [c]1ccco1 | 464 |
| O-H | C[Si](C)(CS(N)(=O)=O)c1oc(OCc2ccco2)nc1C([O])=O + [H] | 466 |
| C-O | C[Si](C)(CS(N)(=O)=O)c1o[c]nc1C(=O)O + [O]Cc1ccco1 | 471 |
| C-C | C[Si](C)(CS(N)(=O)=O)c1[c]nc(OCc2ccco2)o1 + O=[C]O | 471 |
| C-Si | C[Si](C)CS(N)(=O)=O + O=C(O)c1[c]oc(OCc2ccco2)n1 | 494 |
| C-H | C[Si](C)(CS(N)(=O)=O)c1oc(OCc2cc[c]o2)nc1C(=O)O + [H] | 502 |
| C-H | C[Si](C)(CS(N)(=O)=O)c1oc(OCc2[c]cco2)nc1C(=O)O + [H] | 503 |
| C-H | C[Si](C)(CS(N)(=O)=O)c1oc(OCc2c[c]co2)nc1C(=O)O + [H] | 504 |

C=C(C)C=CC1CC1c1ccc(OC)cc1:

| bond | radicals formed | enthalpy of homolysis (kJ/mol) |
| --- | --- | --- |
| C-O | C=C(C)C=CC1CC1c1ccc([O])cc1 + [CH3] | 263 |
| C-H | C=C(C)C=C[C]1CC1c1ccc(OC)cc1 + [H] | 379 |
| C-H | [CH2]C(=C)C=CC1CC1c1ccc(OC)cc1 + [H] | 380 |
| C-C | C=[C]C=CC1CC1c1ccc(OC)cc1 + [CH3] | 385 |
| C-H | C=C(C)C=CC1C[C]1c1ccc(OC)cc1 + [H] | 403 |
| C-H | [CH2]Oc1ccc(C2CC2C=CC(=C)C)cc1 + [H] | 408 |
| C-O | C=C(C)C=CC1CC1c1cc[c]cc1 + C[O] | 426 |
| C-H | C=C(C)[C]=CC1CC1c1ccc(OC)cc1 + [H] | 439 |
| C-H | C=C(C)C=[C]C1CC1c1ccc(OC)cc1 + [H] | 451 |
| C-H | C=C(C)C=CC1[CH]C1c1ccc(OC)cc1 + [H] | 451 |
| C-C | [CH]=CC(=C)C + COc1ccc(C2[CH]C2)cc1 | 464 |
| C-H | C=C(C)C=CC1CC1c1c[c]c(OC)cc1 + [H] | 470 |
| C-H | C=C(C)C=CC1CC1c1[c]cc(OC)cc1 + [H] | 471 |
| C-H | [CH]=C(C)C=CC1CC1c1ccc(OC)cc1 + [H] | 471 |
| C-C | C=C(C)C=CC1[CH]C1 + COc1cc[c]cc1 | 475 |
| C-C | C=[C]C + [CH]=CC1CC1c1ccc(OC)cc1 | 480 |

C=COCC=CO:

| bond | radicals formed | enthalpy of homolysis (kJ/mol) |
| --- | --- | --- |
| C-O | C=C[O] + [CH2]C=CO | 213 |
| C-H | C=CO[CH]C=CO + [H] | 344 |
| O-H | C=COCC=C[O] + [H] | 355 |
| C-O | [CH]=C + [O]CC=CO | 413 |
| C-C | [CH2]OC=C + [CH]=CO | 427 |
| C-H | C=[C]OCC=CO + [H] | 463 |
| C-H | C=COCC=[C]O + [H] | 466 |
| C-O | [CH]=CCOC=C + [OH] | 467 |
| C-H | [CH]=COCC=CO + [H] | 473 |
| C-H | C=COC[C]=CO + [H] | 476 |

N#CC(N)C(=O)NCS:

| bond | radicals formed | enthalpy of homolysis (kJ/mol) |
| --- | --- | --- |
| C-S | [CH2]NC(=O)C(N)C#N + [SH] | 287 |
| C-C | N#C[CH]N + O=[C]NCS | 296 |
| C-H | N#C[C](N)C(=O)NCS + [H] | 307 |
| C-N | N#C[CH]C(=O)NCS + [NH2] | 315 |
| S-H | N#CC(N)C(=O)NC[S] + [H] | 370 |
| C-H | N#CC(N)C(=O)N[CH]S + [H] | 386 |
| C-N | N#CC(N)C([NH])=O + [CH2]S | 389 |
| C-N | N#CC(N)[C]=O + [NH]CS | 419 |
| C-C | [C]#N + N[CH]C(=O)NCS | 426 |
| N-H | N#CC([NH])C(=O)NCS + [H] | 430 |
| N-H | N#CC(N)C(=O)[N]CS + [H] | 458 |

CC(C)(C)C1CC(=O)N(Br)C1:

| bond | radicals formed | enthalpy of homolysis (kJ/mol) |
| --- | --- | --- |
| Br-N | CC(C)(C)C1C[N]C(=O)C1 + [Br] | 229 |
| C-C | C[C](C)C + O=C1C[CH]CN1Br | 356 |
| C-C | [CH3] + C[C](C)C1CC(=O)N(Br)C1 | 364 |
| C-H | CC(C)(C)C1[CH]N(Br)C(=O)C1 + [H] | 390 |
| C-H | CC(C)(C)C1[CH]C(=O)N(Br)C1 + [H] | 396 |
| C-H | CC(C)(C)[C]1CC(=O)N(Br)C1 + [H] | 404 |
| C-H | [CH2]C(C)(C)C1CC(=O)N(Br)C1 + [H] | 426 |

CCCOC(=O)C(O)C(C)(C)C:

| bond | radicals formed | enthalpy of homolysis (kJ/mol) |
| --- | --- | --- |
| C-C | CCCOC(=O)[CH]O + C[C](C)C | 305 |
| C-H | CCCOC(=O)[C](O)C(C)(C)C + [H] | 360 |
| C-C | CCCOC(=O)C(O)[C](C)C + [CH3] | 363 |
| C-C | [CH2]C + [CH2]OC(=O)C(O)C(C)(C)C | 378 |
| C-C | CCCO[C]=O + CC(C)(C)[CH]O | 378 |
| C-O | CCCOC(=O)[CH]C(C)(C)C + [OH] | 380 |
| C-C | [CH3] + [CH2]COC(=O)C(O)C(C)(C)C | 382 |
| C-H | CC[CH]OC(=O)C(O)C(C)(C)C + [H] | 412 |
| C-H | C[CH]COC(=O)C(O)C(C)(C)C + [H] | 415 |
| C-O | CCC[O] + CC(C)(C)C(O)[C]=O | 421 |
| C-H | [CH2]C(C)(C)C(O)C(=O)OCCC + [H] | 427 |
| C-H | [CH2]CCOC(=O)C(O)C(C)(C)C + [H] | 428 |
| O-H | CCCOC(=O)C([O])C(C)(C)C + [H] | 457 |